**Proton affinities of CC(C)(CC(N)=O)C(=O)O (computed, isolated molecules, 298.15 K, ±2 kJ/mol)**

ion formed: atom; proton affinity (kJ/mol)
- CC(C)(CC(N)=[OH+])C(=O)O: O; 926